Dissociation curves (computed, isolated molecules, molecules kept rigid in the shapes that they have in contact, zero with the same shapes far apart, ±0.4 kJ/mol)

CO[SiH2]OC and trimethylamine (CN(C)C), Si···N

distance (Å)  interaction energy (kJ/mol)
1.87          -10.8
2.07          -62.3
2.27          -73.1
2.47          -67.7
2.67          -57.1
2.97          -41.0
3.27          -28.1
3.77          -14.6
4.27          -7.7
5.27          -2.2
6.27          -0.6
8.27          -0.1

C=C=CN and ethylene oxide (C1CO1), H···O

distance (Å)  interaction energy (kJ/mol)
1.63          -8.5
1.83          -21.6
2.03          -24.4
2.23          -22.8
2.43          -19.7
2.73          -14.9
3.03          -10.9
3.53          -6.4
4.03          -3.9
5.03          -1.6
6.03          -0.8
8.03          -0.3

O[C@@H]1CCN1 and hydrogen chloride (Cl), O···Cl

distance (Å)  interaction energy (kJ/mol)
2.70          -9.9
2.90          -26.0
3.10          -29.5
3.30          -27.6
3.50          -23.8
3.80          -17.8
4.10          -12.9
4.60          -7.5
5.10          -4.6
6.10          -1.9
7.10          -1.0
9.10          -0.3

CSC(C)=C=O and bromomethane (CBr), H···Br

distance (Å)  interaction energy (kJ/mol)
2.52          -10.0
2.72          -14.9
2.92          -16.1
3.12          -15.5
3.32          -14.0
3.62          -11.5
3.92          -9.2
4.42          -6.3
4.92          -4.3
5.92          -2.1
6.92          -1.1
8.92          -0.4

[SiH3]C1=CCC1 and tetrahydrofuran (C1CCOC1), Si···O

distance (Å)  interaction energy (kJ/mol)
2.63          -9.6
2.83          -16.9
3.03          -18.6
3.23          -17.6
3.43          -15.4
3.73          -11.9
4.03          -8.8
4.53          -5.2
5.03          -3.1
6.03          -1.3
7.03          -0.6
9.03          -0.2

FCC=S and bromomethane (CBr), S···Br

distance (Å)  interaction energy (kJ/mol)
3.85          -13.0
4.05          -16.7
4.25          -17.7
4.45          -17.1
4.65          -15.7
4.95          -13.0
5.25          -10.4
5.75          -6.9
6.25          -4.6
7.25          -2.2
8.25          -1.2
10.25         -0.5